Geometry (computed, gas phase, Å, at the energy minimum):

**CC(=O)O/C=C\C=C/c1ccc([N+](=O)[O-])cc1, C12H11NO4**

Rotational constants (GHz): 1.578, 0.138, 0.129

28
C12H11NO4
C 4.6119 -2.6036 -2.4236
C 4.0529 -2.3625 -1.0576
O 4.4843 -2.7903 -0.0253
O 2.9494 -1.5582 -1.1388
C 2.3347 -1.2218 0.0451
C 1.2388 -0.4548 0.0367
C 0.6531 0.1067 -1.1641
C -0.5050 0.7902 -1.2483
C -1.4741 1.0334 -0.1727
C -1.7907 0.0632 0.7859
C -2.7218 0.3204 1.7814
C -3.3436 1.5587 1.8059
N -4.3318 1.8356 2.8536
O -4.5368 0.9626 3.6843
O -4.8907 2.9228 2.8325
C -3.0752 2.5377 0.8613
C -2.1448 2.2624 -0.1279
H 4.9455 -1.6584 -2.8475
H 5.4439 -3.2942 -2.3545
H 3.8374 -3.0040 -3.0735
H 2.7991 -1.6176 0.9338
H 0.8082 -0.2243 0.9999
H 1.2345 -0.0014 -2.0702
H -0.7537 1.2348 -2.2044
H -1.3292 -0.9117 0.7320
H -2.9800 -0.4210 2.5208
H -3.5917 3.4831 0.9105
H -1.9246 3.0124 -0.8753

**CC(=O)O/C=C\C=C\c1ccc([N+](=O)[O-])cc1, C12H11NO4**

Rotational constants (GHz): 1.364, 0.135, 0.123

28
C12H11NO4
C -3.4046 3.9615 -0.4882
C -3.0278 3.6506 0.9252
O -3.4187 4.2139 1.9074
O -2.1471 2.6045 0.9560
C -1.6986 2.2042 2.1941
C -0.8251 1.1958 2.2926
C -0.2898 0.4585 1.1714
C 0.5881 -0.5509 1.3192
C 1.1758 -1.3492 0.2460
C 0.8718 -1.1498 -1.1086
C 1.4504 -1.9321 -2.0921
C 2.3434 -2.9271 -1.7163
N 2.9529 -3.7624 -2.7543
O 3.7166 -4.6470 -2.3949
O 2.6599 -3.5253 -3.9176
C 2.6723 -3.1558 -0.3909
C 2.0825 -2.3619 0.5815
H -3.8671 3.0881 -0.9434
H -4.0917 4.7992 -0.5013
H -2.5098 4.1985 -1.0601
H -2.1000 2.7536 3.0301
H -0.5064 0.9232 3.2894
H -0.6288 0.7541 0.1872
H 0.9034 -0.8143 2.3235
H 0.1766 -0.3766 -1.4011
H 1.2232 -1.7883 -3.1365
H 3.3714 -3.9376 -0.1402
H 2.3276 -2.5274 1.6219

**CC(=O)O/C=C/C=C\c1ccccc1, C12H12O2**

Rotational constants (GHz): 1.761, 0.243, 0.220

26
C12H12O2
C -1.2279 2.4636 4.4266
C -0.9705 1.0327 4.0742
O -0.9736 0.1030 4.8318
O -0.7168 0.9185 2.7396
C -0.4313 -0.3413 2.2617
C -0.2202 -0.5137 0.9543
C 0.0621 -1.8260 0.4092
C 0.3599 -2.1156 -0.8714
C 0.5431 -1.1620 -1.9752
C 1.2326 0.0444 -1.8159
C 1.3898 0.9189 -2.8846
C 0.8692 0.6009 -4.1338
C 0.2026 -0.6070 -4.3118
C 0.0486 -1.4813 -3.2444
H -0.3369 3.0515 4.2148
H -1.4817 2.5360 5.4774
H -2.0348 2.8549 3.8118
H -0.3946 -1.1210 3.0074
H -0.2891 0.3389 0.2931
H -0.0149 -2.6539 1.1047
H 0.4545 -3.1622 -1.1359
H 1.6721 0.2839 -0.8579
H 1.9299 1.8446 -2.7433
H 0.9922 1.2819 -4.9639
H -0.1951 -0.8687 -5.2821
H -0.4695 -2.4208 -3.3861

**CC(=O)O/C=C\C=C\c1ccccc1, C12H12O2**

Rotational constants (GHz): 1.990, 0.226, 0.203

26
C12H12O2
C -3.0228 1.5585 3.5051
C -1.8160 2.3916 3.2071
O -1.4903 3.3968 3.7736
O -1.1156 1.8464 2.1722
C 0.0196 2.5151 1.7624
C 0.7773 2.0006 0.7880
C 0.5153 0.7545 0.1035
C 1.3202 0.2772 -0.8633
C 1.1466 -0.9699 -1.6070
C 2.0865 -1.3049 -2.5867
C 1.9701 -2.4769 -3.3248
C 0.9061 -3.3398 -3.0948
C -0.0380 -3.0200 -2.1211
C 0.0795 -1.8505 -1.3857
H -2.7224 0.5320 3.7021
H -3.6785 1.5509 2.6366
H -3.5430 1.9716 4.3611
H 0.2205 3.4398 2.2781
H 1.6527 2.5688 0.5039
H -0.3671 0.2058 0.4059
H 2.1937 0.8621 -1.1345
H 2.9168 -0.6346 -2.7686
H 2.7093 -2.7140 -4.0768
H 0.8110 -4.2523 -3.6656
H -0.8683 -3.6870 -1.9365
H -0.6630 -1.6220 -0.6342

**CC(=O)O/C=C/C=C/c1cccs1, C10H10O2S**

Rotational constants (GHz): 3.070, 0.195, 0.183

23
C10H10O2S
C 2.7368 -4.8225 0.4608
C 1.4974 -4.0059 0.6505
O 0.4638 -4.3855 1.1256
O 1.6998 -2.7346 0.2014
C 0.6446 -1.8568 0.3175
C 0.7855 -0.5995 -0.1121
C -0.2841 0.3655 -0.0139
C -0.1702 1.6411 -0.4287
C -1.2035 2.6520 -0.3569
C -1.1013 3.9562 -0.7771
C -2.2898 4.7054 -0.5750
C -3.2800 3.9602 -0.0025
S -2.7742 2.3496 0.2927
H 3.0114 -4.8321 -0.5917
H 3.5582 -4.3710 1.0130
H 2.5579 -5.8316 0.8127
H -0.2501 -2.2636 0.7636
H 1.7282 -0.2901 -0.5465
H -1.2189 0.0233 0.4191
H 0.7687 1.9730 -0.8589
H -0.1984 4.3540 -1.2159
H -2.4048 5.7448 -0.8394
H -4.2772 4.2683 0.2616

**CC(=O)O/C=C\C=C/c1cccs1, C10H10O2S**

Rotational constants (GHz): 2.592, 0.226, 0.212

23
C10H10O2S
C -4.6603 -1.2763 0.4733
C -3.3468 -1.5464 1.1372
O -3.1506 -2.3149 2.0361
O -2.3694 -0.7832 0.5683
C -1.0925 -0.9266 1.0674
C -0.0965 -0.1801 0.5780
C -0.2641 0.8450 -0.4301
C 0.7284 1.5269 -1.0373
C 2.1589 1.3014 -0.8807
C 2.8597 0.1368 -0.6733
C 4.2631 0.3351 -0.6052
C 4.6153 1.6454 -0.7669
S 3.2445 2.6378 -1.0054
H -5.4309 -1.8724 0.9475
H -4.8993 -0.2179 0.5510
H -4.5905 -1.5233 -0.5839
H -0.9841 -1.6631 1.8468
H 0.8825 -0.3440 1.0038
H -1.2816 1.1045 -0.6900
H 0.4478 2.3289 -1.7092
H 2.3851 -0.8301 -0.6147
H 4.9786 -0.4582 -0.4541
H 5.6025 2.0745 -0.7586